Geometry, computed (gas phase, Å, at the energy minimum)

27
C10H10N4OS2
C 0.1150 -1.3512 1.8548
C 0.4936 0.9418 2.0106
C -1.3996 -1.6063 2.1297
S -3.5897 -1.1672 0.1596
C 0.8553 0.5929 0.5737
N -1.7032 -0.4588 -1.2993
C 0.9103 1.7984 -3.9449
C -2.0535 -1.2294 0.8421
H 0.6785 -2.2680 2.0070
C 1.6236 0.7762 -3.4123
N 0.6386 -0.3096 2.7493
H 2.2646 0.1135 -3.9703
N -2.9804 -0.5901 -1.3321
H 1.9363 0.5527 0.4336
H 1.6214 -0.4792 2.9207
H -1.5918 -2.6448 2.3958
H 0.8946 -1.4273 -0.2443
C 0.2528 -0.8136 0.3823
H -0.5489 1.2672 2.0407
H -1.7258 -0.9846 2.9629
S 0.0120 2.5955 -2.7077
H 1.1102 1.7277 2.4385
H 0.8559 2.1162 -4.9709
C -1.1605 -0.8069 -0.1019
N 1.4956 0.5908 -2.0490
O 0.3139 1.5879 -0.2932
C 0.6811 1.4763 -1.5755

Structure: c1csc(O[C@H]2CN[C@H]3Cc4snnc4[C@H]32)n1

27
C10H10N4OS2
H 0.3481 0.4644 1.7599
H 0.7823 -2.1600 0.3319
S -1.6204 3.5177 -1.6185
C -1.4707 3.4026 -3.3333
O -0.6459 1.4659 -0.2829
N -2.3175 -1.1732 2.1278
H 1.5638 -0.3190 -1.6467
C -0.9809 -1.1784 1.9251
C 1.1311 -1.3664 1.0139
C -0.2680 -2.0847 2.6828
C -0.8643 2.2371 -3.6673
H 1.7168 -2.9817 2.4174
H -0.6488 -0.4796 -0.9433
H -0.6518 1.9177 -4.6744
H 1.7127 -1.3479 3.1129
N 2.1673 -0.5510 0.4126
C 1.2183 -2.0154 2.4037
N -2.6958 -2.0459 2.9995
C 1.4408 0.1633 -0.6774
C -0.0102 -0.3613 1.1351
C -0.0667 0.1559 -0.2779
H 1.7947 1.1897 -0.7596
H -1.8312 4.1812 -3.9818
C -0.8435 1.9760 -1.5000
S -1.3736 -2.9157 3.6347
H 2.9145 -1.1086 0.0219
N -0.5011 1.4169 -2.6162

Structure: c1csc(O[C@H]2CN[C@H]3Cc4snnc4[C@@H]32)n1

27
C10H10N4OS2
H -0.3287 1.8392 1.3023
C 3.4313 1.7387 1.9857
H 5.1534 2.4676 0.8380
H -1.0583 0.5864 -1.3385
H -1.5758 -1.5258 0.7449
H -2.3324 1.8237 0.2280
N -2.0927 0.8796 0.4962
C -0.8588 0.8888 1.3429
H 3.6970 2.0028 2.9962
H -1.1220 0.6952 2.3816
C 0.0661 -0.2366 0.8121
S 3.3987 1.4011 -0.5229
C -0.7535 -1.9662 -1.1537
C -1.7380 0.0647 -0.6505
N -0.2341 -3.5568 -2.5836
C 4.1925 1.9873 0.8920
H -3.1689 -0.0848 -2.3404
N 2.2265 1.1014 1.7576
C -2.7490 -0.6828 -1.5350
S -1.6704 -2.9138 -3.2391
H -3.5636 -1.0947 -0.9351
O 1.0608 0.2701 -0.0943
N 0.1011 -2.9577 -1.4909
C -0.9218 -1.0433 0.0079
C -1.8239 -1.7857 -2.0048
H 0.5671 -0.7718 1.6132
C 2.0975 0.8731 0.4901

Structure: c1csc(O[C@H]2CN[C@@H]3Cc4snnc4[C@H]32)n1

26
C14H10OS
H 3.9397 1.9351 -3.5424
H 5.1224 1.6740 -1.2193
C -0.9770 -0.7447 0.4447
C 4.1439 1.2852 -1.4530
O 1.1745 -0.5592 -0.5030
H -1.8278 -4.0126 0.8213
C -2.1454 -0.1399 0.9725
S 2.0029 0.6973 -2.7315
H -1.2827 3.1287 0.6128
H -3.1386 1.7240 1.4273
C -3.1898 -0.9752 1.4387
C -0.0367 1.4675 0.0435
H -3.8790 -2.9657 1.7475
H 3.6029 0.3290 0.4882
C -1.2115 2.0512 0.5702
H -4.0822 -0.5134 1.8400
C -2.2420 1.2738 1.0236
H 0.7719 2.0922 -0.3062
C 2.1511 0.1879 -1.0871
C -1.9086 -2.9355 0.8591
C -3.0750 -2.3405 1.3855
C 3.5514 1.4345 -2.6723
C 3.3344 0.5635 -0.5296
H 0.0150 -2.6052 -0.0098
C 0.0654 0.1039 -0.0165
C -0.8791 -2.1559 0.3956

Structure: c1csc(Oc2cccc3ccccc23)c1

31
C10H16N4S
C 4.2088 -0.1566 2.0291
C -1.3939 -0.7242 -0.3839
H 2.2221 1.6056 0.5547
C 0.6577 -0.0964 2.1968
C -0.0322 -0.0732 -0.1516
H -1.4103 -1.6170 0.2529
H -2.4515 1.1641 -0.4012
N 4.0319 0.8424 1.1850
C -0.0341 0.3973 -2.8743
H -3.3039 -0.1048 0.4906
H -1.7893 -0.0020 2.3230
S 0.3152 1.2733 -1.3323
H -1.7663 1.7030 1.8562
N -0.1134 0.5679 1.1604
H -2.1464 0.7262 -2.7602
C -1.6971 -1.1709 -1.8113
C -1.5470 0.6935 1.5124
H -1.6788 -0.5603 -3.8635
H 5.1921 -0.5118 2.2819
H 0.4227 -1.1652 2.2969
H 0.1409 1.1192 -3.6705
N 3.0682 -0.6955 2.5388
H 0.6773 -0.4212 -3.0030
H 0.7916 -0.7886 -0.1870
C -2.3232 0.3046 0.2549
C -1.4652 -0.1165 -2.8887
C 2.1260 0.0367 1.9710
N 2.6841 0.9555 1.1695
H -1.0665 -2.0351 -2.0405
H -2.7293 -1.5239 -1.8553
H 0.4099 0.3741 3.1494

Structure: c1n[nH]c(CN2CC[C@H]3CCCS[C@H]32)n1

20
C6H8N6
H 1.7821 -2.9623 -0.2414
N -1.4119 -0.7229 0.3217
C -2.9495 2.3324 0.0086
C 1.8339 -1.8929 -0.3275
C -0.1689 -1.0101 1.0353
H 3.2201 0.8032 -1.4385
H 0.0178 1.6010 -0.0143
C 2.5927 0.0731 -0.9585
C 1.0476 -0.8954 0.1755
H -2.1876 -1.2997 0.6030
H -0.0541 -0.3500 1.9009
H 3.5664 -1.7005 -1.5496
N 2.8174 -1.2596 -1.0489
N 1.5379 0.3314 -0.2237
C -1.8252 0.5876 0.2090
H -3.7920 2.9979 -0.0602
H -0.2365 -2.0316 1.4033
N -3.0843 0.9866 0.1783
N -0.9916 1.6309 0.0831
N -1.7142 2.7808 -0.0560

Structure: c1n[nH]c(NCc2c[nH]cn2)n1